Relaxed molecules, calculated positions (Å). Atoms in no particular order

atom x y z
H1 1.27 -0.53 -1.82
H2 -1.83 -2.85 2.41
B3 -1.40 -1.04 1.88
C4 1.74 1.31 -0.84
H5 3.69 1.87 -1.05
H6 -2.01 0.39 3.05
O7 -1.37 -2.40 1.70
H8 -0.61 0.90 1.15
H9 0.56 -1.69 0.07
H10 -2.48 0.50 -0.41
H11 -1.81 -1.08 -0.83
H12 3.33 0.31 -1.70
C13 0.82 0.13 -1.08
H14 -0.65 1.67 -1.43
H15 -0.81 0.31 -2.55
C16 -0.74 -0.13 0.79
C17 -1.55 -0.06 -0.51
O18 1.37 2.34 -0.30
C19 -0.59 0.58 -1.52
O20 -2.04 -0.57 2.99
C21 0.62 -0.62 0.26
N22 3.03 1.13 -1.22
H23 1.44 -0.45 0.96

Bonds of each atom but hydrogen, with their lengths:
B3: O7 1.37, C16 1.57, O20 1.36
C4: C13 1.52, O18 1.22, N22 1.36
O7: H2 0.96, B3 1.37
C13: H1 1.09, C4 1.52, C19 1.54, C21 1.55
C16: B3 1.57, H8 1.10, C17 1.53, C21 1.54
C17: H10 1.09, H11 1.10, C16 1.53, C19 1.53
O18: C4 1.22
C19: C13 1.54, H14 1.10, H15 1.09, C17 1.53
O20: B3 1.36, H6 0.96
C21: H9 1.09, C13 1.55, C16 1.54, H23 1.09
N22: C4 1.36, H5 1.01, H12 1.00

Double bond: C4=O18

C16 [C@@H]: H8, B3, C21 clockwise seen from C17

SMILES: NC(=O)[C@@H]1CC[C@@H](B(O)O)C1

Atoms in the order of the SMILES: N22, C4, O18, C13, C19, C17, C16, B3, O20, O7, C21


atom x y z
O1 -0.32 0.33 -0.01
C2 -0.31 -1.90 0.13
H3 -3.20 0.64 -2.32
H4 2.93 1.14 -0.06
H5 0.86 1.80 1.89
N6 2.33 1.79 0.42
H7 -0.59 -2.93 -0.04
C8 -0.92 -0.83 -0.44
O9 -2.61 -1.74 -1.79
C10 1.51 1.08 1.40
N11 -2.39 0.53 -1.74
H12 -1.96 1.32 -1.31
C13 0.72 -1.38 0.96
H14 2.16 0.65 2.16
H15 1.74 2.21 -0.28
C16 -2.05 -0.74 -1.37
H17 1.42 -1.94 1.57
C18 0.68 -0.03 0.84

Bonds of each atom but hydrogen, with their lengths:
O1: C8 1.37, C18 1.36
C2: H7 1.08, C8 1.36, C13 1.42
N6: H4 1.01, C10 1.46, H15 1.01
C8: O1 1.37, C2 1.36, C16 1.47
O9: C16 1.22
C10: H5 1.09, N6 1.46, H14 1.09, C18 1.49
N11: H3 1.00, H12 1.00, C16 1.37
C13: C2 1.42, H17 1.08, C18 1.36
C16: C8 1.47, O9 1.22, N11 1.37
C18: O1 1.36, C10 1.49, C13 1.36

Double bond: O9=C16
Aromatic bonds: O1:C8, O1:C18, C2:C8, C2:C13, C13:C18

SMILES: NCc1ccc(C(N)=O)o1

Atoms in the order of the SMILES: N6, C10, C18, C13, C2, C8, C16, N11, O9, O1